Calculated effects of one substituent (gas phase, 298.15 K, from a machine-learned potential, ±0.6 kcal/mol)

Bond dissociation enthalpy

substituent: molecule | product | bond dissociation enthalpy (kcal/mol)
vinyl: C=CC(C)(C)C[N+](=O)[O-] | C=C[C](C)C[N+](=O)[O-] + [CH3] | 73.4
dimethylamino: CN(C)C(C)(C)C[N+](=O)[O-] | C[C](C[N+](=O)[O-])N(C)C + [CH3] | 76.7
formyl: CC(C)(C=O)C[N+](=O)[O-] | [CH3] + C[C](C=O)C[N+](=O)[O-] | 78.7
amino: CC(C)(N)C[N+](=O)[O-] | [CH3] + C[C](N)C[N+](=O)[O-] | 80.6
tert-butyl: CC(C)(C)C(C)(C)C[N+](=O)[O-] | C[C](C[N+](=O)[O-])C(C)(C)C + [CH3] | 82.7
acetamido: CC(=O)NC(C)(C)C[N+](=O)[O-] | C[C](C[N+](=O)[O-])NC(C)=O + [CH3] | 84.0
isopropyl: CC(C)C(C)(C)C[N+](=O)[O-] | C[C](C[N+](=O)[O-])C(C)C + [CH3] | 84.1
nitro: CC(C)(C[N+](=O)[O-])[N+](=O)[O-] | [CH3] + C[C](C[N+](=O)[O-])[N+](=O)[O-] | 85.3
methylsulfonyl: CC(C)(C[N+](=O)[O-])S(C)(=O)=O | [CH3] + C[C](C[N+](=O)[O-])S(C)(=O)=O | 85.7
aminomethyl: CC(C)(CN)C[N+](=O)[O-] | [CH3] + C[C](CN)C[N+](=O)[O-] | 88.4
H: CC(C)C[N+](=O)[O-] | [CH3] + C[CH]C[N+](=O)[O-] | 88.9
trifluoromethyl: CC(C)(C[N+](=O)[O-])C(F)(F)F | [CH3] + C[C](C[N+](=O)[O-])C(F)(F)F | 89.2

Deprotonation enthalpy

substituent: molecule | product | deprotonation enthalpy (kcal/mol)
nitro: CC(=O)NN1CCC([N+](=O)[O-])CC1 | CC(=O)NN1CC[C-]([N+](=O)[O-])CC1 | 348.1
formyl: CC(=O)NN1CCC(C=O)CC1 | CC(=O)NN1CC[C-](C=O)CC1 | 353.2
acetyl: CC(=O)NN1CCC(C(C)=O)CC1 | CC(=O)NN1CC[C-](C(C)=O)CC1 | 358.2
carboxy: CC(=O)NN1CCC(C(=O)O)CC1 | CC(=O)NN1CC[C-](C(=O)O)CC1 | 358.5
methylsulfonyl: CC(=O)NN1CCC(S(C)(=O)=O)CC1 | CC(=O)NN1CC[C-](S(C)(=O)=O)CC1 | 359.3
methoxycarbonyl: COC(=O)C1CCN(NC(C)=O)CC1 | COC(=O)[C-]1CCN(NC(C)=O)CC1 | 361.7
cyano: CC(=O)NN1CCC(C#N)CC1 | CC(=O)NN1CC[C-](C#N)CC1 | 364.6
carbamoyl: CC(=O)NN1CCC(C(N)=O)CC1 | CC(=O)NN1CC[C-](C(N)=O)CC1 | 365.2

Oxime formation with NO

substituent: molecule | product | reaction enthalpy (kcal/mol)
mercapto: O=NOCC(=O)CS | O=NOCC(CS)=NO + O | -12.8
fluoro: O=NOCC(=O)CF | O=NOCC(CF)=NO + O | -12.2
bromo: O=NOCC(=O)CBr | O=NOCC(CBr)=NO + O | -12.1
H: CC(=O)CON=O | CC(CON=O)=NO + O | -11.7
phenyl: O=NOCC(=O)Cc1ccccc1 | O=NOCC(Cc1ccccc1)=NO + O | -11.2
dimethylamino: CN(C)CC(=O)CON=O | CN(C)CC(CON=O)=NO + O | -10.9
amino: NCC(=O)CON=O | NCC(CON=O)=NO + O | -10.6